Vibrations, computed (isolated molecules, harmonic):

**CN(C)CNS(=O)(=O)c1cccc(Cl)c1, C9H13ClN2O2S**

Harmonic vibrations (cm^-1): 19, 40, 56, 69, 112, 141, 193, 222, 229, 243, 268, 277, 315, 324, 345, 365, 392, 402, 435, 445, 464, 509, 574, 599, 668, 680, 692, 787, 802, 840, 888, 904, 934, 999, 1015, 1051, 1072, 1075, 1101, 1109, 1112, 1130, 1145, 1182, 1191, 1198, 1253, 1294, 1315, 1330, 1331, 1374, 1423, 1441, 1443, 1448, 1476, 1493, 1498, 1501, 1510, 1514, 1521, 1624, 1629, 2945, 2946, 2952, 3079, 3081, 3086, 3129, 3135, 3197, 3214, 3221, 3237, 3600
Zero-point energy: 6.004 eV
Entropy at 298.15 K (vibrations below 60 cm^-1 counted as 60): 517.6 J/(mol K)
Rotational constants (GHz): 0.613, 0.402, 0.299

**N#Cc1ccc(/C=N\CCF)cc1, C10H9FN2**

Harmonic vibrations (cm^-1): 42, 70, 73, 107, 130, 170, 203, 293, 306, 390, 408, 417, 449, 543, 553, 569, 621, 653, 714, 777, 829, 855, 869, 888, 903, 950, 985, 1010, 1042, 1064, 1092, 1130, 1144, 1198, 1216, 1228, 1263, 1295, 1307, 1341, 1383, 1409, 1427, 1441, 1497, 1509, 1544, 1603, 1658, 1700, 2281, 3033, 3071, 3084, 3100, 3136, 3186, 3206, 3212, 3221
Zero-point energy: 4.637 eV
Entropy at 298.15 K (vibrations below 60 cm^-1 counted as 60): 450.4 J/(mol K)
Rotational constants (GHz): 1.815, 0.394, 0.341

**CS(=O)(=O)[C@@H]1CCC[C@H](O)O1, C6H12O4S**

Harmonic vibrations (cm^-1): 67, 95, 158, 180, 190, 215, 268, 281, 326, 370, 397, 465, 469, 512, 541, 581, 628, 679, 706, 778, 802, 881, 899, 932, 978, 981, 1001, 1051, 1082, 1100, 1131, 1155, 1173, 1181, 1243, 1266, 1320, 1337, 1350, 1353, 1361, 1374, 1383, 1405, 1414, 1457, 1467, 1482, 1495, 1500, 1510, 3051, 3057, 3059, 3063, 3082, 3102, 3106, 3118, 3122, 3171, 3180, 3718
Zero-point energy: 5.195 eV
Entropy at 298.15 K (vibrations below 60 cm^-1 counted as 60): 422.9 J/(mol K)
Rotational constants (GHz): 1.541, 0.912, 0.736

**NC(=O)[C@@H]1C(=O)NC(=O)[C@@H]1Oc1ccccc1, C11H10N2O4**

Harmonic vibrations (cm^-1): 21, 50, 55, 58, 116, 141, 152, 195, 233, 271, 320, 372, 395, 414, 419, 452, 472, 514, 568, 584, 620, 626, 633, 645, 673, 703, 719, 754, 765, 782, 834, 841, 896, 916, 926, 982, 1000, 1001, 1014, 1024, 1048, 1100, 1110, 1145, 1171, 1195, 1200, 1245, 1264, 1270, 1310, 1323, 1356, 1360, 1373, 1382, 1401, 1492, 1533, 1630, 1641, 1650, 1771, 1802, 1847, 3053, 3124, 3186, 3194, 3206, 3212, 3215, 3559, 3617, 3712
Zero-point energy: 5.570 eV
Entropy at 298.15 K (vibrations below 60 cm^-1 counted as 60): 504.1 J/(mol K)
Rotational constants (GHz): 0.823, 0.340, 0.265

**NC(=O)[C@@H]1C(=O)NC(=O)[C@H]1Oc1ccccc1, C11H10N2O4**

Harmonic vibrations (cm^-1): 31, 41, 59, 79, 113, 137, 165, 200, 218, 252, 318, 389, 406, 421, 449, 464, 515, 546, 570, 598, 615, 624, 631, 642, 666, 685, 707, 720, 758, 766, 843, 848, 919, 923, 948, 980, 988, 1002, 1015, 1046, 1082, 1097, 1109, 1143, 1171, 1199, 1213, 1214, 1251, 1276, 1307, 1328, 1360, 1370, 1377, 1384, 1391, 1493, 1535, 1635, 1640, 1651, 1768, 1798, 1859, 3081, 3091, 3186, 3193, 3203, 3208, 3214, 3556, 3619, 3703
Zero-point energy: 5.580 eV
Entropy at 298.15 K (vibrations below 60 cm^-1 counted as 60): 501.1 J/(mol K)
Rotational constants (GHz): 0.754, 0.337, 0.273

**CN(c1ccccc1O)[C@@]12CCCS[C@@H]1CCC[C@@H]([N+](=O)[O-])CO2, C17H24N2O4S**

Harmonic vibrations (cm^-1): 26, 42, 48, 64, 75, 97, 130, 153, 164, 176, 183, 202, 206, 221, 235, 237, 278, 292, 310, 317, 328, 351, 364, 371, 372, 416, 445, 472, 474, 494, 508, 530, 545, 563, 576, 594, 623, 662, 698, 718, 721, 754, 762, 765, 772, 804, 816, 838, 858, 870, 873, 893, 900, 920, 933, 950, 956, 974, 987, 1001, 1034, 1055, 1057, 1060, 1088, 1092, 1099, 1116, 1135, 1141, 1148, 1160, 1168, 1171, 1210, 1215, 1220, 1240, 1249, 1254, 1267, 1278, 1298, 1302, 1314, 1320, 1326, 1333, 1354, 1362, 1371, 1386, 1392, 1397, 1398, 1405, 1407, 1426, 1432, 1473, 1479, 1483, 1490, 1498, 1500, 1505, 1508, 1514, 1525, 1536, 1539, 1607, 1632, 1659, 3031, 3041, 3041, 3043, 3044, 3052, 3053, 3063, 3080, 3089, 3095, 3099, 3105, 3108, 3113, 3120, 3121, 3133, 3156, 3182, 3190, 3202, 3211, 3540
Zero-point energy: 11.000 eV
Entropy at 298.15 K (vibrations below 60 cm^-1 counted as 60): 632.1 J/(mol K)
Rotational constants (GHz): 0.332, 0.178, 0.138